Molecules relaxed and distorted: computed positions (Å); atoms in the order of the SMILES, hydrogens last

**BrC=C=Cc1cccs1**

Relaxed:
atom	x (Å)	y (Å)	z (Å)
Br1	-1.778	3.768	-1.089
C2	-0.083	2.909	-1.141
C3	0.030	1.627	-1.308
C4	0.134	0.323	-1.453
C5	0.133	-0.615	-0.340
C6	-0.051	-0.372	1.000
C7	0.013	-1.549	1.784
C8	0.244	-2.669	1.033
S9	0.385	-2.294	-0.628
H10	0.744	3.590	-1.018
H11	0.228	-0.082	-2.454
H12	-0.232	0.618	1.392
H13	-0.108	-1.570	2.855
H14	0.340	-3.687	1.368

0.228 eV higher:
atom	x (Å)	y (Å)	z (Å)
Br1	-1.793	3.782	-1.109
C2	-0.072	2.913	-1.164
C3	0.016	1.617	-1.342
C4	0.127	0.329	-1.482
C5	0.086	-0.675	-0.339
C6	-0.091	-0.370	0.981
C7	0.016	-1.519	1.787
C8	0.241	-2.656	1.068
S9	0.356	-2.322	-0.611
H10	0.731	3.561	-0.999
H11	0.192	-0.113	-2.438
H12	-0.277	0.594	1.409
H13	-0.113	-1.577	2.885
H14	0.352	-3.721	1.372

**N=C(Cc1ccncc1)OCN**

Relaxed:
atom	x (Å)	y (Å)	z (Å)
N1	-1.573	0.238	0.053
C2	-0.695	-0.625	0.359
C3	0.806	-0.556	0.172
C4	1.267	0.716	-0.468
C5	1.502	1.861	0.286
C6	1.891	3.030	-0.355
N7	2.057	3.131	-1.677
C8	1.830	2.030	-2.395
C9	1.437	0.815	-1.846
O10	-1.027	-1.793	0.933
C11	-2.447	-1.989	1.181
N12	-2.670	-3.242	1.804
H13	-1.134	1.051	-0.366
H14	1.103	-1.420	-0.424
H15	1.263	-0.682	1.155
H16	1.385	1.848	1.362
H17	2.080	3.929	0.216
H18	1.970	2.123	-3.465
H19	1.269	-0.040	-2.484
H20	-2.792	-1.177	1.814
H21	-2.962	-1.935	0.227
H22	-2.199	-3.304	2.694
H23	-2.360	-4.008	1.222

0.358 eV higher:
atom	x (Å)	y (Å)	z (Å)
N1	-1.570	0.251	0.017
C2	-0.694	-0.661	0.335
C3	0.833	-0.585	0.153
C4	1.260	0.721	-0.452
C5	1.511	1.868	0.262
C6	1.895	3.018	-0.376
N7	2.058	3.124	-1.705
C8	1.819	2.019	-2.392
C9	1.459	0.825	-1.868
O10	-1.026	-1.800	0.888
C11	-2.435	-1.972	1.180
N12	-2.667	-3.254	1.803
H13	-1.144	1.052	-0.344
H14	1.121	-1.420	-0.424
H15	1.287	-0.684	1.167
H16	1.369	1.816	1.357
H17	2.079	3.936	0.212
H18	1.988	2.128	-3.461
H19	1.251	-0.011	-2.456
H20	-2.774	-1.176	1.814
H21	-2.964	-1.917	0.223
H22	-2.253	-3.292	2.705
H23	-2.354	-4.013	1.190

**C=CC(C=C)OC(=O)CC(C)C**

Relaxed:
atom	x (Å)	y (Å)	z (Å)
C1	1.683	-1.568	-2.776
C2	1.378	-0.303	-2.502
C3	-0.031	0.173	-2.300
C4	-0.382	1.271	-3.257
C5	-0.740	2.507	-2.921
O6	-0.169	0.678	-0.959
C7	-0.505	-0.232	-0.021
O8	-0.719	-1.393	-0.259
C9	-0.615	0.416	1.334
C10	-0.562	-0.575	2.489
C11	-0.905	0.135	3.792
C12	0.807	-1.238	2.580
H13	0.913	-2.324	-2.844
H14	2.707	-1.880	-2.927
H15	2.149	0.454	-2.415
H16	-0.712	-0.669	-2.425
H17	-0.313	0.984	-4.300
H18	-0.811	2.808	-1.887
H19	-0.973	3.237	-3.680
H20	-1.564	0.959	1.340
H21	0.171	1.168	1.427
H22	-1.308	-1.348	2.298
H23	-0.887	-0.560	4.631
H24	-1.895	0.591	3.750
H25	-0.181	0.925	4.000
H26	1.579	-0.490	2.775
H27	1.056	-1.761	1.659
H28	0.830	-1.961	3.396

0.638 eV higher:
atom	x (Å)	y (Å)	z (Å)
C1	1.687	-1.573	-2.801
C2	1.365	-0.341	-2.528
C3	-0.025	0.202	-2.284
C4	-0.378	1.262	-3.324
C5	-0.730	2.519	-2.891
O6	-0.127	0.691	-0.964
C7	-0.498	-0.251	-0.027
O8	-0.718	-1.409	-0.252
C9	-0.632	0.424	1.343
C10	-0.553	-0.573	2.455
C11	-0.885	0.131	3.764
C12	0.798	-1.230	2.585
H13	0.886	-2.339	-2.846
H14	2.752	-1.901	-2.913
H15	2.174	0.447	-2.398
H16	-0.708	-0.699	-2.423
H17	-0.297	0.990	-4.299
H18	-0.823	2.792	-1.880
H19	-0.995	3.243	-3.707
H20	-1.559	0.941	1.348
H21	0.203	1.195	1.397
H22	-1.311	-1.314	2.270
H23	-0.900	-0.569	4.614
H24	-1.882	0.620	3.743
H25	-0.156	0.866	4.022
H26	1.571	-0.527	2.765
H27	1.098	-1.757	1.689
H28	0.851	-1.965	3.403